Calculated isomers (gas phase, 298.15 K)

C8H16N2O3 (±2 kJ/mol):

| isomer | ΔH relative to the lowest isomer listed (kJ/mol) |
| --- | --- |
| CC(=O)N[C@H](NC(C)(C)C)C(=O)O | 0 |
| CC(C)(C)COC(=O)[C@H](N)C(N)=O | 3 |
| CC(=O)N[C@H](N)C(=O)OCC(C)C | 21 |
| C[C@H](CO)O[C@H]1C[C@H](C(N)=O)CN1 | 86 |
| CO[C@]1(C(N)=O)CCN(CCO)C1 | 143 |
| CCO[C@H]1OCCCN(C=O)[C@H]1N | 156 |
| NC[C@]1(CO)CCC[C@H]([N+](=O)[O-])C1 | 335 |
| C[C@H](O)C[C@H]1C[C@@H](C[N+](=O)[O-])CN1 | 367 |
| CC(C)[C@H]1NCC[C@@H]([N+](=O)[O-])CO1 | 395 |
| CO[C@H]1CCCN(C[N+](=O)[O-])CC1 | 441 |
| COC[C@H]1CC[C@H](/C=N\O)[C@@H]1NO | 462 |
| C[C@H]1CC[C@H](NO)[C@H]([N+](=O)[O-])CC1 | 487 |

C7H12O2SSi (±0.9 kJ/mol):

| isomer | ΔH relative to the lowest isomer listed (kJ/mol) |
| --- | --- |
| O[C@H]([SiH3])[C@H](O)Cc1cccs1 | 0 |
| O[C@@H](Cc1cccs1)[C@H](O)[SiH3] | 2 |

C8H12F3N (±0.9 kJ/mol):

| isomer | ΔH relative to the lowest isomer listed (kJ/mol) |
| --- | --- |
| CN(/C=C/C(F)(F)F)CC1CC1 | 0 |
| CN(/C=C\C(F)(F)F)CC1CC1 | 21 |

C6H10N2O (±1.7 kJ/mol):

| isomer | ΔH relative to the lowest isomer listed (kJ/mol) |
| --- | --- |
| CCc1nc(CO)c[nH]1 | 0 |
| CC(=O)N/C=C\C=C/N | 26 |
| NCc1cocc1CN | 87 |
| C=C[C@H]1NC(=O)[C@@H]1CN | 88 |
| C=C(C)[C@](N)(C#N)CO | 93 |